Rocket cut from diamond, C35H50, heated, 1.5 ps at each temperature, calculated

| temperature (K) | bonds left from before heating | pieces | outcome |
| --- | --- | --- | --- |
| 300 | 100% | 1 | holds its shape |
| 700 | 100% | 1 | holds its shape |
| 1100 | 100% | 1 | holds its shape |
| 1600 | 100% | 1 | holds its shape |
| 2200 | 100% | 1 | holds its shape |